Enthalpies of isomers of C4H5NO3 (calculated, gas phase, 298.15 K, from a machine-learned potential, ±0.18 kcal/mol)

isomer: relative enthalpy (kcal/mol)
O=C/C=C/C[N+](=O)[O-]: 0.0
O=C/C=C\C[N+](=O)[O-]: 1.2